Geometry and vibrations of O=C(Nc1ccc[nH]1)c1cccc2c(OCCCO)ncnc12, C16H16N4O3 (calculated, isolated molecules, Å, at the energy minimum)

Frequencies (harmonic, cm-1): 21, 32, 40, 48, 59, 78, 92, 103, 141, 176, 181, 207, 210, 232, 258, 288, 301, 326, 355, 379, 396, 432, 471, 485, 511, 534, 560, 574, 595, 613, 644, 676, 686, 698, 724, 729, 770, 778, 781, 790, 809, 819, 833, 859, 866, 875, 900, 905, 929, 975, 977, 989, 990, 1016, 1017, 1045, 1083, 1086, 1099, 1101, 1129, 1143, 1159, 1180, 1188, 1225, 1244, 1256, 1281, 1291, 1296, 1323, 1329, 1335, 1347, 1380, 1400, 1413, 1421, 1432, 1450, 1462, 1477, 1484, 1495, 1502, 1515, 1527, 1534, 1579, 1616, 1626, 1651, 1665, 1704, 3018, 3050, 3065, 3098, 3112, 3165, 3189, 3198, 3212, 3221, 3249, 3261, 3281, 3392, 3615, 3864
Zero-point energy: 194.7 kcal/mol
Entropy at 298.15 K (vibrations below 60 cm^-1 counted as 60): 607.8 J/(mol K)
Rotational constants (GHz): 0.670, 0.109, 0.097

39
C16H16N4O3
O 3.5465 1.0535 -1.8089
C 2.3377 1.0112 -1.5811
N 1.4021 1.4164 -2.4614
C 1.6649 1.9268 -3.7301
C 0.7725 2.3511 -4.6881
C 1.5511 2.7767 -5.7989
C 2.8731 2.5957 -5.4745
N 2.9306 2.0760 -4.2073
C 1.8398 0.4838 -0.2611
C 2.8207 0.0693 0.6176
C 2.5190 -0.4460 1.8885
C 1.2123 -0.5522 2.2953
C 0.1879 -0.1407 1.4221
C -1.1973 -0.2245 1.7649
O -1.4706 -0.7106 2.9692
C -2.8588 -0.8433 3.3450
C -3.4645 -2.1061 2.7696
C -2.7494 -3.3576 3.2284
O -2.8583 -3.4193 4.6452
N -2.1563 0.1508 0.9575
C -1.7594 0.6403 -0.2416
N -0.5400 0.7735 -0.6876
C 0.4782 0.3792 0.1440
H 0.4338 1.3350 -2.1585
H -0.2996 2.3530 -4.5968
H 1.1801 3.1709 -6.7283
H 3.7704 2.7909 -6.0321
H 3.7340 1.8184 -3.6572
H 3.8457 0.1582 0.2879
H 3.3212 -0.7556 2.5423
H 0.9507 -0.9413 3.2678
H -3.4011 0.0384 3.0154
H -2.8316 -0.8900 4.4289
H -3.4575 -2.0549 1.6812
H -4.5060 -2.1529 3.0931
H -1.6997 -3.3215 2.9250
H -3.2103 -4.2340 2.7668
H -2.3534 -4.1700 4.9591
H -2.5584 0.9513 -0.9016